Isomers, calculated (gas phase, 298.15 K)

**C10H17NO2 (±0.6 kcal/mol)**

isomer	enthalpy above the lowest of these (kcal/mol)
C#C[C@H]1CCC[C@](N)(O)[C@@H]1OCC	47.7
O=C(OC1CCCCC1)C1CNC1	24.2
CC(=O)[C@H]1CCC[C@@H]2CCO[C@@H]2N1	19.5
CC(=O)[C@H]1C[C@H]2OCCC[C@H]2[C@@H]1N	14.2
CC(=O)N[C@]12CCC[C@H]1CCCO2	0.0

**C5H9NO2 (±0.18 kcal/mol)**

isomer	enthalpy above the lowest of these (kcal/mol)
NC[C@H]1O[C@H]1[C@H]1CO1	2.4
NC[C@H]1O[C@H]1[C@@H]1CO1	2.1
NC[C@H]1O[C@@H]1[C@H]1CO1	0.6
NC[C@H]1O[C@@H]1[C@@H]1CO1	0.0